# Enthalpies of isomers, computed (isolated molecules, 298.15 K)

## C13H16F3NO (±3 kJ/mol)

{"isomer": "Nc1ccc([C@@H]2CC[C@@H](OC(F)(F)F)CC2)cc1", "delta_h_relative_to_the_lowest_isomer_listed_kj_per_mol": 0}
{"isomer": "C[C@H](c1ccccn1)[C@]1(C(F)F)CCOC[C@H]1F", "delta_h_relative_to_the_lowest_isomer_listed_kj_per_mol": 137}
{"isomer": "C#CN1C[C@H](C=C)[C@]2(C(F)(F)F)CC[C@H](O)[C@@H]2C1", "delta_h_relative_to_the_lowest_isomer_listed_kj_per_mol": 319}

## C4H9F2N (±1.4 kJ/mol)

{"isomer": "C[C@H](CN)C(F)F", "delta_h_relative_to_the_lowest_isomer_listed_kj_per_mol": 0}
{"isomer": "NCCCC(F)F", "delta_h_relative_to_the_lowest_isomer_listed_kj_per_mol": 7}

## C5H14BO4P (±0.9 kJ/mol)

{"isomer": "CP(C)[C@H](O)[C@@H](O)CB(O)O", "delta_h_relative_to_the_lowest_isomer_listed_kj_per_mol": 0}
{"isomer": "CP(C)[C@H](O)[C@H](O)CB(O)O", "delta_h_relative_to_the_lowest_isomer_listed_kj_per_mol": 1}